## Bonds broken and formed (calculated, isolated molecules, 298.15 K, bond dissociation enthalpies in kJ/mol, ±2 kJ/mol)

CCc1cc(N(C)C)ccn1 + CCl → CN(C)C + CCc1cc(Cl)ccn1
Broken: N-C in CCc1cc(N(C)C)ccn1 404.4, C-Cl in CCl 349.7
Formed: N-C in CN(C)C 329.9, C-Cl in CCc1cc(Cl)ccn1 402.2
ΔH = 754.1 - 732.1 = 22.0 kJ/mol